# Bond strengths (calculated, gas phase, 298.15 K, machine-learned potential, ±1.9 kJ/mol)

## BrC1=CCC1

| bond | radicals formed | bond dissociation enthalpy (kJ/mol) |
| --- | --- | --- |
| C-Br | bromine atom ([Br]) + [C]1=CCC1 | 351.1 |
| C-H | BrC1=C[CH]C1 + hydrogen atom ([H]) | 383.4 |
| C-H | BrC1=CC[CH]1 + hydrogen atom ([H]) | 386.3 |
| C-H | BrC1=[C]CC1 + hydrogen atom ([H]) | 477.9 |

## CC(CF)C[N+](=O)[O-]

| bond | radicals formed | bond dissociation enthalpy (kJ/mol) |
| --- | --- | --- |
| C-N | [CH2]C(C)CF + O=[N+][O-] | 258.9 |
| C-C | C[CH]CF + [CH2][N+](=O)[O-] | 375.3 |
| C-C | methyl radical ([CH3]) + O=[N+]([O-])C[CH]CF | 377.6 |
| C-C | C[CH]C[N+](=O)[O-] + [CH2]F | 377.9 |
| C-H | CC([CH][N+](=O)[O-])CF + hydrogen atom ([H]) | 408.9 |
| C-H | C[C](CF)C[N+](=O)[O-] + hydrogen atom ([H]) | 408.9 |
| C-H | CC([CH]F)C[N+](=O)[O-] + hydrogen atom ([H]) | 418.4 |
| C-H | [CH2]C(CF)C[N+](=O)[O-] + hydrogen atom ([H]) | 428.6 |
| C-F | [CH2]C(C)C[N+](=O)[O-] + fluorine atom ([F]) | 472.0 |

## CC#CC(C)=NO

| bond | radicals formed | bond dissociation enthalpy (kJ/mol) |
| --- | --- | --- |
| N-O | CC#CC(C)=[N] + hydroxyl radical ([OH]) | 267.1 |
| O-H | CC#CC(C)=N[O] + hydrogen atom ([H]) | 356.2 |
| C-H | [CH2]C#CC(C)=NO + hydrogen atom ([H]) | 370.8 |
| C-H | [CH2]C(C#CC)=NO + hydrogen atom ([H]) | 375.5 |
| C-C | CC#C[C]=NO + methyl radical ([CH3]) | 389.3 |
| C-C | methyl radical ([CH3]) + [C]#CC(C)=NO | 523.7 |
| C-C | [C]#CC + C[C]=NO | 545.0 |

## C=CCC(=O)C(C)=O

| bond | radicals formed | bond dissociation enthalpy (kJ/mol) |
| --- | --- | --- |
| C-C | allyl radical ([CH2]C=C) + CC(=O)[C]=O | 287.5 |
| C-C | C=CC[C]=O + acetyl radical (C[C]=O) | 306.4 |
| C-H | C=C[CH]C(=O)C(C)=O + hydrogen atom ([H]) | 330.9 |
| C-C | C=CCC(=O)[C]=O + methyl radical ([CH3]) | 353.4 |
| C-C | vinyl radical ([CH]=C) + [CH2]C(=O)C(C)=O | 387.8 |
| C-H | [CH2]C(=O)C(=O)CC=C + hydrogen atom ([H]) | 397.2 |
| C-H | C=[C]CC(=O)C(C)=O + hydrogen atom ([H]) | 453.9 |
| C-H | [CH]=CCC(=O)C(C)=O + hydrogen atom ([H]) | 464.9 |

## O=C(O)C(O)C(=O)CO

| bond | radicals formed | bond dissociation enthalpy (kJ/mol) |
| --- | --- | --- |
| C-C | O=C(O)[CH]O + O=[C]CO | 299.9 |
| C-C | O=[C]O + O=C([CH]O)CO | 310.6 |
| C-H | O=C(O)[C](O)C(=O)CO + hydrogen atom ([H]) | 326.5 |
| C-H | O=C(O)C(O)C(=O)[CH]O + hydrogen atom ([H]) | 339.2 |
| C-C | O=[C]C(O)C(=O)O + [CH2]O | 365.8 |
| C-O | [CH2]C(=O)C(O)C(=O)O + hydroxyl radical ([OH]) | 373.3 |
| C-O | O=C(O)[CH]C(=O)CO + hydroxyl radical ([OH]) | 375.8 |
| O-H | [O]CC(=O)C(O)C(=O)O + hydrogen atom ([H]) | 460.9 |
| O-H | [O]C(C(=O)O)C(=O)CO + hydrogen atom ([H]) | 464.7 |
| C-O | O=[C]C(O)C(=O)CO + hydroxyl radical ([OH]) | 471.4 |
| O-H | [O]C(=O)C(O)C(=O)CO + hydrogen atom ([H]) | 480.9 |

## C=CN1C=CNC=C1

| bond | radicals formed | bond dissociation enthalpy (kJ/mol) |
| --- | --- | --- |
| N-H | C=CN1C=C[N]C=C1 + hydrogen atom ([H]) | 260.1 |
| C-N | vinyl radical ([CH]=C) + C1=CNC=C[N]1 | 267.9 |
| C-H | C=CN1C=[C]NC=C1 + hydrogen atom ([H]) | 418.7 |
| C-H | C=CN1[C]=CNC=C1 + hydrogen atom ([H]) | 420.2 |
| C-H | C=[C]N1C=CNC=C1 + hydrogen atom ([H]) | 437.4 |
| C-H | [CH]=CN1C=CNC=C1 + hydrogen atom ([H]) | 473.1 |